# Bonds broken and formed, computed (gas phase, 298.15 K, bond dissociation enthalpies in kJ/mol, from a machine-learned potential, ±2 kJ/mol)

NNc1ccn[nH]1 + F (hydrogen fluoride) -> NF + Nc1ccn[nH]1
Broken: N-N in NNc1ccn[nH]1 199.9, F-H in F (hydrogen fluoride) 570.3
Formed: N-F in NF 291.8, N-H in Nc1ccn[nH]1 351.5
ΔH = 770.2 - 643.3 = 126.9 kJ/mol

NNc1ccnc(CCO)n1 + CCl (chloromethane) -> Cc1nccc(NN)n1 + OCCCl
Broken: C-C in NNc1ccnc(CCO)n1 438.3, C-Cl in CCl (chloromethane) 349.7
Formed: C-C in Cc1nccc(NN)n1 426.7, C-Cl in OCCCl 360.0
ΔH = 788.0 - 786.7 = 1.3 kJ/mol